## Computed deprotonation enthalpy by substituent (gas phase, 298.15 K, ±0.5 kcal/mol)

substituent: molecule | product | deprotonation enthalpy (kcal/mol)
nitro: COCNC(=O)NC[N+](=O)[O-] | COCNC(=O)N[CH-][N+](=O)[O-] | 343.0
acetyl: COCNC(=O)NCC(C)=O | COCNC(=O)N[CH-]C(C)=O | 346.8
formyl: COCNC(=O)NCC=O | COCNC(=O)N[CH-]C=O | 350.6
methylsulfonyl: COCNC(=O)NCS(C)(=O)=O | COCNC(=O)N[CH-]S(C)(=O)=O | 353.3
carboxy: COCNC(=O)NCC(=O)O | COCNC(=O)N[CH-]C(=O)O | 354.1
methoxycarbonyl: COCNC(=O)NCC(=O)OC | COCNC(=O)N[CH-]C(=O)OC | 354.3
cyano: COCNC(=O)NCC#N | COCNC(=O)N[CH-]C#N | 356.5
carbamoyl: COCNC(=O)NCC(N)=O | COCNC(=O)N[CH-]C(N)=O | 357.9

formyl: COC(=O)CC(=O)OC(=O)CC=O | COC(=O)CC(=O)OC(=O)[CH-]C=O | 326.7
4-aminophenyl: COC(=O)CC(=O)OC(=O)Cc1ccc(N)cc1 | COC(=O)CC(=O)OC(=O)[CH-]c1ccc(N)cc1 | 341.3
methylthio: COC(=O)CC(=O)OC(=O)CSC | COC(=O)CC(=O)OC(=O)[CH-]SC | 341.9
methoxy: COCC(=O)OC(=O)CC(=O)OC | CO[CH-]C(=O)OC(=O)CC(=O)OC | 348.6
ethyl: CCCC(=O)OC(=O)CC(=O)OC | CC[CH-]C(=O)OC(=O)CC(=O)OC | 349.9
H: COC(=O)CC(=O)OC(C)=O | [CH2-]C(=O)OC(=O)CC(=O)OC | 350.1